**Geometry of F[C@@H]1CCCC[C@H]1OCc1nccc2ncccc12, C15H17FN2O (calculated, gas phase, Å, at the energy minimum)**

Rotational constants (GHz): 0.658, 0.261, 0.224

36
F[C@@H]1CCCC[C@H]1OCc1nccc2ncccc12
F 1.88 -1.00 -0.68
C 1.14 -0.58 -1.78
C 1.90 0.53 -2.49
C 1.10 1.09 -3.65
C -0.27 1.57 -3.18
C -1.02 0.45 -2.48
C -0.22 -0.11 -1.31
O -0.86 -1.24 -0.73
C -1.90 -0.90 0.17
C -1.43 -0.13 1.38
N -2.03 1.02 1.60
C -1.66 1.74 2.69
C -0.71 1.33 3.58
C -0.05 0.10 3.36
N 0.90 -0.30 4.25
C 1.49 -1.45 4.01
C 1.20 -2.28 2.90
C 0.25 -1.88 2.01
C -0.42 -0.65 2.23
H 1.01 -1.45 -2.43
H 2.87 0.14 -2.81
H 2.10 1.32 -1.76
H 1.65 1.91 -4.12
H 0.97 0.32 -4.42
H -0.14 2.41 -2.49
H -0.85 1.94 -4.02
H -1.21 -0.37 -3.18
H -1.99 0.80 -2.12
H -0.07 0.67 -0.56
H -2.68 -0.31 -0.32
H -2.33 -1.86 0.47
H -2.19 2.67 2.83
H -0.44 1.93 4.44
H 2.25 -1.76 4.72
H 1.74 -3.21 2.77
H 0.02 -2.47 1.13